Calculated bond dissociation enthalpies (gas phase, 298.15 K, ±0.02 eV)

COc1c[nH]c([N+](=O)[O-])n1:

bond: radicals formed | bond dissociation enthalpy (eV)
C-H: COc1[c][nH]c([N+](=O)[O-])n1 + [H] | 5.313
C-O: C[O] + O=[N+]([O-])c1n[c]c[nH]1 | 4.706
C-H: [CH2]Oc1c[nH]c([N+](=O)[O-])n1 + [H] | 4.280
N-H: COC1=C[N]C([N+](=O)[O-])=N1 + [H] | 3.844
C-N: COc1c[nH][c]n1 + O=[N+][O-] | 3.263
C-O: [CH3] + [O]c1c[nH]c([N+](=O)[O-])n1 | 2.772

COc1c[nH]cn1:

C-H: COc1[c][nH]cn1 + [H] | 5.150
C-H: COc1c[nH][c]n1 + [H] | 5.086
C-O: C[O] + [c]1c[nH]cn1 | 4.617
C-H: [CH2]Oc1c[nH]cn1 + [H] | 4.236
N-H: COC1=C[N]C=N1 + [H] | 3.668
C-O: [CH3] + [O]c1c[nH]cn1 | 2.592

COc1nc(Br)c[nH]1:

C-H: COc1nc(Br)[c][nH]1 + [H] | 5.299
C-O: C[O] + Brc1c[nH][c]n1 | 4.803
C-H: [CH2]Oc1nc(Br)c[nH]1 + [H] | 4.317
C-Br: COc1n[c]c[nH]1 + [Br] | 3.709
N-H: COC1=NC(Br)=C[N]1 + [H] | 3.679
C-O: [CH3] + [O]c1nc(Br)c[nH]1 | 2.399